**Enthalpies of isomers of C7H5NO, computed (gas phase, 298.15 K, ±1.7 kJ/mol)**

| isomer | ΔH relative to the lowest isomer listed (kJ/mol) |
| --- | --- |
| c1cc2ccoc2cn1 | 0 |
| c1ccc2oncc2c1 | 65 |
| C#Cc1cc(O)ccn1 | 123 |
| C#C[C@@H](C=O)/C=C/C#N | 238 |
| C#Cc1cc(C=C)on1 | 305 |